Reaction enthalpies from bond strengths, calculated (gas phase, 298.15 K, bond dissociation enthalpies in kcal/mol, ±0.6 kcal/mol):

CC(C)(C)CCCCCC(=O)O + [H][H] → CC(C)(C)CCCCCC=O + O; broken C-O in CC(C)(C)CCCCCC(=O)O 109.4, H-H in [H][H] 104.1; formed C-H in CC(C)(C)CCCCCC=O 89.1, O-H in O 118.6; ΔH 213.5 - 207.7 = 5.8 kcal/mol

CC(C)(C)CCCCCC(C)(C)C + [H][H] → CC(C)C + CCCCCC(C)(C)C; broken C-C in CC(C)(C)CCCCCC(C)(C)C 85.7, H-H in [H][H] 104.1; formed C-H in CC(C)C 96.8, C-H in CCCCCC(C)(C)C 101.4; ΔH 189.8 - 198.2 = -8.4 kcal/mol